**Reaction enthalpies from bond strengths (computed, gas phase, 298.15 K, bond dissociation enthalpies in kJ/mol, ±2 kJ/mol)**

CCc1cnc(C(F)(F)F)nc1 + [H][H] (hydrogen) -> FC(F)F (fluoroform) + CCc1cncnc1; broken C-C in CCc1cnc(C(F)(F)F)nc1 435, H-H in [H][H] (hydrogen) 435; formed C-H in FC(F)F (fluoroform) 446, C-H in CCc1cncnc1 456; ΔH 870 - 902 = -32 kJ/mol